Enthalpies of isomers, calculated (isolated molecules, 298.15 K)

**C3H8N2O (±0.3 kcal/mol)**

isomer: ΔH relative to the lowest isomer listed (kcal/mol)
- COCC(=N)N: 0.0
- NC/C=N/CO: 7.0

**C6H14BNO2 (±0.2 kcal/mol)**

- NC[C@@H]1CC[C@@H](B(O)O)C1: 0.0
- NC[C@@H]1CC[C@H](B(O)O)C1: 0.4

**C13H16N2 (±0.2 kcal/mol)**

- N#Cc1ccc([C@H]2CC[C@H](N)CC2)cc1: 0.0
- N#Cc1ccc([C@H]2CC[C@@H](N)CC2)cc1: 0.4

**C6H11N5O3 (±0.6 kcal/mol)**

- COC(=O)C[C@@H](N)Oc1nnnn1C: 0.0
- COC(=O)n1nc(CCO)c(NN)n1: 14.1

**C6H11Br (±0.3 kcal/mol)**

- C=C(C)[C@@H](Br)CC: 0.0
- C=CC(C)(C)CBr: 2.6
- CC(C)(C)/C=C/Br: 2.7
- C=CCCCCBr: 5.6
- BrCCCC1CC1: 11.3

**C5H7BrO2S (±0.19 kcal/mol)**

- CS[C@@H]1C[C@@H](Br)OC1=O: 0.0
- CS[C@@H]1C[C@H](Br)OC1=O: 0.9